Enthalpies of isomers of C15H13NO3S (calculated, isolated molecules, 298.15 K, from a machine-learned potential, ±0.9 kcal/mol):

| isomer | ΔH relative to the lowest isomer listed (kcal/mol) |
| --- | --- |
| C#Cc1cc(OC(=O)C2CCCC2)c(O)c2cnsc12 | 43.0 |
| CSc1ccc2c(c1)O[C@H](C(=O)Oc1ccncc1)C2 | 22.1 |
| COc1ccc2c(c1)c(S(N)(=O)=O)cc1ccccc12 | 9.6 |
| CC(=O)NC(=O)c1cccc(Oc2ccccc2S)c1 | 0.0 |